Computed acidities (isolated molecules, 298.15 K, machine-learned potential, ±2 kJ/mol)

**CSN1CCC(C(=O)O)CC1=O**

| ion formed | atom | deprotonation enthalpy (kJ/mol) |
| --- | --- | --- |
| CSN1CCC(C(=O)[O-])CC1=O | O | 1391 |
| CSN1CC[C-](C(=O)O)CC1=O | C | 1494 |
| CSN1CCC(C(=O)O)[CH-]C1=O | C | 1514 |

**COc1[nH]ncc1C(N)=O**

| ion formed | atom | deprotonation enthalpy (kJ/mol) |
| --- | --- | --- |
| COc1[n-]ncc1C(N)=O | N | 1402 |
| COc1[nH]ncc1C([NH-])=O | N | 1481 |

**NCNC(=O)CCl**

| ion formed | atom | deprotonation enthalpy (kJ/mol) |
| --- | --- | --- |
| NC[N-]C(=O)CCl | N | 1472 |
| NCNC(=O)[CH-]Cl | C | 1523 |
| [NH-]CNC(=O)CCl | N | 1590 |

**CC1CC(Cc2cscc2NC(=O)C2CCC(CCO)CC2)S1**

| ion formed | atom | deprotonation enthalpy (kJ/mol) |
| --- | --- | --- |
| CC1CC(Cc2cscc2[N-]C(=O)C2CCC(CCO)CC2)S1 | N | 1427 |
| CC1CC(Cc2cscc2NC(=O)[C-]2CCC(CCO)CC2)S1 | C | 1543 |
| CC1CC(Cc2cscc2NC(=O)C2CCC(CC[O-])CC2)S1 | O | 1550 |

**CC(=O)c1cccc(-c2ccccc2)n1**

| ion formed | atom | deprotonation enthalpy (kJ/mol) |
| --- | --- | --- |
| [CH2-]C(=O)c1cccc(-c2ccccc2)n1 | C | 1509 |

**CC(=O)NC1C(=O)NC(=O)C1C(F)(F)F**

| ion formed | atom | deprotonation enthalpy (kJ/mol) |
| --- | --- | --- |
| CC(=O)NC1C(=O)[N-]C(=O)C1C(F)(F)F | N | 1375 |
| CC(=O)NC1C(=O)NC(=O)[C-]1C(F)(F)F | C | 1412 |
| CC(=O)[N-]C1C(=O)NC(=O)C1C(F)(F)F | N | 1416 |
| CC(=O)N[C-]1C(=O)NC(=O)C1C(F)(F)F | C | 1419 |
| [CH2-]C(=O)NC1C(=O)NC(=O)C1C(F)(F)F | C | 1515 |

**OCc1cccc2cc(-c3ccccc3)[nH]c12**

| ion formed | atom | deprotonation enthalpy (kJ/mol) |
| --- | --- | --- |
| OCc1cccc2cc(-c3ccccc3)[n-]c12 | N | 1409 |

**C=CC1CC(=O)N(OC(C)=O)C1**

| ion formed | atom | deprotonation enthalpy (kJ/mol) |
| --- | --- | --- |
| C=CC1[CH-]C(=O)N(OC(C)=O)C1 | C | 1482 |
| C=CC1CC(=O)N(OC([CH2-])=O)C1 | C | 1502 |